Calculated reaction enthalpies from bond strengths (isolated molecules, 298.15 K, bond dissociation enthalpies in kcal/mol, ±0.6 kcal/mol)

CN(C)c1cccc(C(=O)OCC(F)(F)F)c1 + ClCl → Cl + CN(C)c1cc(C(=O)OCC(F)(F)F)ccc1Cl
Broken: H-C in CN(C)c1cccc(C(=O)OCC(F)(F)F)c1 111.4, Cl-Cl in ClCl 57.8
Formed: H-Cl in Cl 103.0, C-Cl in CN(C)c1cc(C(=O)OCC(F)(F)F)ccc1Cl 93.2
ΔH = 169.2 - 196.2 = -27.0 kcal/mol

COC(=O)COC(=O)c1cccc(Br)c1 + S → CS + O=C(O)COC(=O)c1cccc(Br)c1
Broken: C-O in COC(=O)COC(=O)c1cccc(Br)c1 89.9, S-H in S 90.9
Formed: C-S in CS 74.4, O-H in O=C(O)COC(=O)c1cccc(Br)c1 111.5
ΔH = 180.8 - 185.9 = -5.1 kcal/mol